Computed bonds broken and formed (isolated molecules, 298.15 K, bond dissociation enthalpies in kJ/mol, ±2 kJ/mol):

O=[N+]([O-])c1cnccc1Br + N -> N[N+](=O)[O-] + Brc1ccncc1
Broken: N-C in O=[N+]([O-])c1cnccc1Br 278.7, N-H in N 448.6
Formed: N-N in N[N+](=O)[O-] 215.4, C-H in Brc1ccncc1 479.3
ΔH = 727.3 - 694.7 = 32.6 kJ/mol

C=CCC(C=O)C=COC(F)(F)F + ClCl -> Cl + C=CC(Cl)C(C=O)C=COC(F)(F)F
Broken: H-C in C=CCC(C=O)C=COC(F)(F)F 365.7, Cl-Cl in ClCl 242.0
Formed: H-Cl in Cl 431.1, C-Cl in C=CC(Cl)C(C=O)C=COC(F)(F)F 294.5
ΔH = 607.7 - 725.6 = -117.9 kJ/mol

COC1CCC(=O)C(CO)C1 + [H][H] -> CO + O=C1CCCCC1CO
Broken: O-C in COC1CCC(=O)C(CO)C1 365.0, H-H in [H][H] 435.4
Formed: O-H in CO 438.1, C-H in O=C1CCCCC1CO 416.3
ΔH = 800.4 - 854.4 = -54.0 kJ/mol